Calculated electron affinities of radicals (isolated molecules, 298.15 K, ±0.019 eV):

radical,anion,electron affinity (eV)
[O]CC1CCC1,[O-]CC1CCC1,1.872
N#Cc1cocc1[O],N#Cc1cocc1[O-],2.581